A relaxed molecule, calculated positions (Å). Atoms in the order of the SMILES, hydrogens last

FC(F)(F)/N=C\C=C\CCl

atom x y z
F1 0.623 -2.642 0.547
C2 0.168 -2.606 -0.715
F3 -1.158 -2.417 -0.653
F4 0.371 -3.806 -1.238
N5 0.822 -1.624 -1.501
C6 0.742 -0.401 -1.137
C7 0.053 0.186 0.007
C8 0.122 1.507 0.214
C9 -0.541 2.187 1.357
Cl10 -1.713 3.395 0.744
H11 1.264 0.307 -1.776
H12 -0.511 -0.446 0.677
H13 0.678 2.137 -0.471
H14 -1.091 1.487 1.977
H15 0.171 2.736 1.966

Angles: F1–C2–F3 107°, F1–C2–F4 107°, F1–C2–N5 113°, F3–C2–F4 107°, F3–C2–N5 113°, F4–C2–N5 110°, C2–N5–C6 118°, N5–C6–C7 130°, C6–C7–C8 120°, C7–C8–C9 123°, C8–C9–Cl10 110°